Enthalpies of isomers of C8H15N7O2S, computed (isolated molecules, 298.15 K, from a machine-learned potential, ±0.8 kcal/mol)

isomer	relative enthalpy (kcal/mol)
CC(=O)[C@@]1(Sc2ncon2)[C@H](NN)NCN[C@@H]1N	3.0
NN[C@@H]1CCNC[C@H]1S(=O)(=O)Nc1cncnn1	0.0